**Reaction energies, calculated (gas phase, 298.15 K, from a machine-learned potential, ±4 kJ/mol)**

reaction	ΔH (kJ/mol)
NNC1CCNC1C(=O)c1cnc(Br)o1 + O[N+](=O)[O-] → NNC1CCNC1C(=O)c1oc(Br)nc1[N+](=O)[O-] + O	-82.8
NNC1CCNC1C(=O)c1cnc(Br)o1 + ClCl → NNC1(Cl)CCNC1C(=O)c1cnc(Br)o1 + Cl	-140.9